## Calculated effects of one substituent (isolated molecules, 298.15 K, ±2 kJ/mol)

### Bond dissociation enthalpy

substituent: molecule; product; bond dissociation enthalpy (kJ/mol)
cyanomethyl: COC(=O)C(CC#N)c1ccccc1; COC(=O)C(CC#N)c1c[c]ccc1 + [H]; 472
4-fluorophenyl: COC(=O)C(c1ccccc1)c1ccc(F)cc1; COC(=O)C(c1c[c]ccc1)c1ccc(F)cc1 + [H]; 471
H: COC(=O)Cc1ccccc1; COC(=O)Cc1c[c]ccc1 + [H]; 471
amino: COC(=O)C(N)c1ccccc1; COC(=O)C(N)c1c[c]ccc1 + [H]; 471
phenyl: COC(=O)C(c1ccccc1)c1ccccc1; COC(=O)C(c1c[c]ccc1)c1ccccc1 + [H]; 471
acetamido: COC(=O)C(NC(C)=O)c1ccccc1; COC(=O)C(NC(C)=O)c1c[c]ccc1 + [H]; 472
trifluoromethoxy: COC(=O)C(OC(F)(F)F)c1ccccc1; COC(=O)C(OC(F)(F)F)c1c[c]ccc1 + [H]; 473
2-thienyl: COC(=O)C(c1ccccc1)c1cccs1; COC(=O)C(c1c[c]ccc1)c1cccs1 + [H]; 472
methyl: COC(=O)C(C)c1ccccc1; COC(=O)C(C)c1c[c]ccc1 + [H]; 471
hydroxy: COC(=O)C(O)c1ccccc1; COC(=O)C(O)c1c[c]ccc1 + [H]; 472

hydroxy: CCC(=O)CO; C[CH]C(=O)CO + [H]; 381
2-oxopropyl: CCC(=O)CCC(C)=O; C[CH]C(=O)CCC(C)=O + [H]; 383
chloro: CCC(=O)CCl; C[CH]C(=O)CCl + [H]; 379
acetamido: CCC(=O)CNC(C)=O; C[CH]C(=O)CNC(C)=O + [H]; 381
trifluoromethyl: CCC(=O)CC(F)(F)F; C[CH]C(=O)CC(F)(F)F + [H]; 379
tert-butyl: CCC(=O)CC(C)(C)C; C[CH]C(=O)CC(C)(C)C + [H]; 380
ethynyl: C#CCC(=O)CC; C#CCC(=O)[CH]C + [H]; 380
benzyl: CCC(=O)CCc1ccccc1; C[CH]C(=O)CCc1ccccc1 + [H]; 383
cyanomethyl: CCC(=O)CCC#N; C[CH]C(=O)CCC#N + [H]; 381
H: CCC(C)=O; C[CH]C(C)=O + [H]; 383
formyl: CCC(=O)CC=O; C[CH]C(=O)CC=O + [H]; 380
ethyl: CCCC(=O)CC; C[CH]C(=O)CCC + [H]; 383

### Deprotonation enthalpy

substituent: molecule; product; deprotonation enthalpy (kJ/mol)
chloromethyl: S=C(NCCl)NC1CCC1; S=C([N-]C1CCC1)NCCl; 1407
H: NC(=S)NC1CCC1; NC(=S)[N-]C1CCC1; 1440
tert-butyl: CC(C)(C)NC(=S)NC1CCC1; CC(C)(C)NC(=S)[N-]C1CCC1; 1436
4-methoxyphenyl: COc1ccc(NC(=S)NC2CCC2)cc1; COc1ccc(NC(=S)[N-]C2CCC2)cc1; 1421
trimethylsilyl: C[Si](C)(C)NC(=S)NC1CCC1; C[Si](C)(C)NC(=S)[N-]C1CCC1; 1428
oxiranyl: S=C(NC1CCC1)NC1CO1; S=C([N-]C1CCC1)NC1CO1; 1431
chloro: S=C(NCl)NC1CCC1; S=C([N-]C1CCC1)NCl; 1413
4-aminophenyl: Nc1ccc(NC(=S)NC2CCC2)cc1; Nc1ccc(NC(=S)[N-]C2CCC2)cc1; 1428